## Interaction energies, computed (gas phase, molecules kept rigid in the shapes that they have in contact, zero with the same shapes far apart, ±0.4 kJ/mol)

### COCCC=O and CO, O···H

distance (Å): interaction energy (kJ/mol)
- 1.51: -6.9
- 1.71: -24.2
- 1.91: -27.9
- 2.11: -26.0
- 2.31: -22.2
- 2.61: -16.4
- 2.91: -11.7
- 3.41: -6.6
- 3.91: -3.8
- 4.91: -1.4
- 5.91: -0.6
- 7.91: -0.1

### O[C@@H](CS)CCl and S, C···S

- 3.23: -7.7
- 3.43: -14.9
- 3.63: -16.5
- 3.83: -15.5
- 4.03: -13.6
- 4.33: -10.4
- 4.63: -7.7
- 5.13: -4.6
- 5.63: -2.7
- 6.63: -1.1
- 7.63: -0.5
- 9.63: -0.1